Conformers (calculated, gas phase, atoms numbered as in the SMILES, hydrogens last, ±0.1 kcal/mol):

**O=C(O)[C@@]12CCC[C@H]1[C@@H](/C=N/O)CCO2**

conformer  shape                                                                                                                                                                                         energy above the lowest (kcal/mol)
1          O1-C2-O3-H16 -179°; O1-C2-C4-C5 -79°; C8-C9-C10-N11 128°; C10-N11-O12-H26 177°; C2 on C4 axial; C5 on C4 equatorial; C7 on C8 equatorial; C10 on C9 axial; hydrogen bond O3-H···O15 1.98 Å    0.00
2          O1-C2-O3-H16 -178°; O1-C2-C4-C5 -82°; C8-C9-C10-N11 -115°; C10-N11-O12-H26 -178°; C2 on C4 axial; C5 on C4 equatorial; C7 on C8 equatorial; C10 on C9 axial; hydrogen bond O3-H···O15 1.98 Å  1.38
3          O1-C2-O3-H16 3°; O1-C2-C4-C5 109°; C8-C9-C10-N11 119°; C10-N11-O12-H26 179°; C2 on C4 axial; C5 on C4 equatorial; C7 on C8 equatorial; C10 on C9 axial                                        1.52
4          O1-C2-O3-H16 -178°; O1-C2-C4-C5 -72°; C8-C9-C10-N11 -122°; C10-N11-O12-H26 -180°; hydrogen bond O3-H···O15 1.89 Å                                                                             1.80
5          O1-C2-O3-H16 1°; O1-C2-C4-C5 -80°; C8-C9-C10-N11 -113°; C10-N11-O12-H26 -179°; C2 on C4 axial; C5 on C4 equatorial; C7 on C8 equatorial; C10 on C9 axial                                      2.38

**CCC(=N)CC**

conformer  shape                               energy above the lowest (kcal/mol)
1          C1-C2-C3-N4 5°; C2-C3-C5-C6 81°     0.00
2          C1-C2-C3-N4 98°; C2-C3-C5-C6 -82°   0.67
3          C1-C2-C3-N4 118°; C2-C3-C5-C6 107°  1.13